## Electron affinities of radicals, calculated (gas phase, 298.15 K, ±1.9 kJ/mol)

radical                 anion                    electron affinity (kJ/mol)
[O]c1ccc(Cc2ccccc2)nc1  [O-]c1ccc(Cc2ccccc2)nc1  247
[O]c1ccc(Cl)cn1         [O-]c1ccc(Cl)cn1         282
[O]c1ccc(Cl)nc1         [O-]c1ccc(Cl)nc1         271
[O]c1ccc(O)nc1          [O-]c1ccc(O)nc1          219
[O]c1ccc(O)cn1          [O-]c1ccc(O)cn1          232